Calculated positions (Å), a relaxed molecule. Atoms in the order of the SMILES, hydrogens last

## C#CC/C(C[N+](=O)[O-])=N\C

Double bonds: C4=N9, N6=O7
Triple bond: C1#C2

| atom | x (Å) | y (Å) | z (Å) |
| --- | --- | --- | --- |
| C1 | 0.232 | 1.818 | 2.478 |
| C2 | 0.600 | 1.118 | 1.570 |
| C3 | 0.990 | 0.264 | 0.449 |
| C4 | -0.237 | -0.208 | -0.314 |
| C5 | -0.708 | 0.662 | -1.439 |
| N6 | 0.242 | 0.650 | -2.603 |
| O7 | -0.031 | 1.391 | -3.531 |
| O8 | 1.207 | -0.096 | -2.550 |
| N9 | -0.939 | -1.233 | -0.057 |
| C10 | -0.572 | -2.080 | 1.066 |
| H11 | -0.078 | 2.437 | 3.284 |
| H12 | 1.559 | -0.593 | 0.808 |
| H13 | 1.645 | 0.816 | -0.224 |
| H14 | -1.657 | 0.305 | -1.825 |
| H15 | -0.795 | 1.709 | -1.151 |
| H16 | 0.133 | -2.839 | 0.725 |
| H17 | -1.464 | -2.591 | 1.417 |
| H18 | -0.129 | -1.533 | 1.900 |